Reaction enthalpies from bond strengths (calculated, isolated molecules, 298.15 K, bond dissociation enthalpies in kJ/mol, machine-learned potential, ±2 kJ/mol)

CS(=O)(=O)CC(=O)NCN + F → NF + CNC(=O)CS(C)(=O)=O
Broken: N-C in CS(=O)(=O)CC(=O)NCN 346, F-H in F 570
Formed: N-F in NF 292, C-H in CNC(=O)CS(C)(=O)=O 392
ΔH = 916 - 684 = 232 kJ/mol